Vibrations, calculated (isolated molecules, harmonic)

CC(C)(C)c1cc(C2CC2)n[nH]1, C10H16N2

Harmonic vibrations (cm^-1): 20, 58, 101, 113, 182, 211, 231, 277, 294, 321, 330, 335, 395, 416, 440, 477, 521, 564, 666, 712, 721, 793, 802, 832, 846, 920, 925, 947, 958, 964, 998, 1026, 1049, 1051, 1055, 1062, 1074, 1135, 1149, 1164, 1207, 1222, 1242, 1249, 1263, 1325, 1357, 1402, 1403, 1430, 1448, 1474, 1476, 1486, 1489, 1494, 1507, 1509, 1511, 1519, 1546, 1616, 3028, 3030, 3035, 3102, 3106, 3113, 3114, 3118, 3118, 3143, 3148, 3191, 3230, 3244, 3258, 3684
Zero-point energy: 154.4 kcal/mol
Entropy at 298.15 K (vibrations below 60 cm^-1 counted as 60): 454.4 J/(mol K)
Rotational constants (GHz): 2.061, 0.512, 0.467

CC(C)(C)c1cc(CN)n[nH]1, C8H15N3

Harmonic vibrations (cm^-1): 20, 47, 101, 146, 187, 232, 250, 278, 285, 295, 331, 338, 360, 421, 450, 483, 518, 574, 681, 721, 734, 822, 847, 860, 947, 958, 965, 998, 1003, 1023, 1050, 1055, 1070, 1136, 1174, 1186, 1234, 1249, 1261, 1296, 1331, 1402, 1403, 1409, 1430, 1448, 1483, 1486, 1489, 1495, 1507, 1509, 1513, 1516, 1531, 1612, 1657, 3019, 3027, 3030, 3036, 3068, 3100, 3105, 3113, 3114, 3118, 3119, 3276, 3501, 3590, 3684
Zero-point energy: 144.0 kcal/mol
Entropy at 298.15 K (vibrations below 60 cm^-1 counted as 60): 446.2 J/(mol K)
Rotational constants (GHz): 2.308, 0.618, 0.558

CC(C)(C)c1cc(CO)n[nH]1, C8H14N2O

Harmonic vibrations (cm^-1): 25, 34, 115, 142, 219, 238, 248, 278, 288, 295, 303, 344, 348, 424, 438, 504, 506, 606, 675, 721, 741, 806, 848, 948, 958, 965, 1008, 1026, 1045, 1050, 1055, 1091, 1141, 1196, 1229, 1250, 1258, 1266, 1301, 1334, 1403, 1404, 1430, 1434, 1450, 1487, 1489, 1492, 1501, 1510, 1511, 1515, 1526, 1534, 1612, 3020, 3029, 3031, 3037, 3046, 3103, 3107, 3115, 3115, 3119, 3120, 3268, 3686, 3773
Zero-point energy: 136.0 kcal/mol
Entropy at 298.15 K (vibrations below 60 cm^-1 counted as 60): 443.4 J/(mol K)
Rotational constants (GHz): 2.795, 0.572, 0.531